Reaction enthalpies from bond strengths (calculated, isolated molecules, 298.15 K, bond dissociation enthalpies in kcal/mol, machine-learned potential, ±0.5 kcal/mol)

CC#Cc1cc(Br)no1 + hydrogen bromide (Br) → CC#CBr + Brc1ccon1; broken C-C in CC#Cc1cc(Br)no1 145.2, Br-H in hydrogen bromide (Br) 87.2; formed C-Br in CC#CBr 95.5, C-H in Brc1ccon1 118.7; ΔH 232.4 - 214.2 = 18.2 kcal/mol

O=Cc1nccs1 + chloromethane (CCl) → Cc1csc(C=O)n1 + hydrogen chloride (Cl); broken C-H in O=Cc1nccs1 114.8, C-Cl in chloromethane (CCl) 83.6; formed C-C in Cc1csc(C=O)n1 107.5, H-Cl in hydrogen chloride (Cl) 103.0; ΔH 198.4 - 210.5 = -12.1 kcal/mol